# Binding of pairs of molecules, calculated (gas phase, best geometry found, against the relaxed molecules far apart, ±0.004 eV)

pair: energy gained on contact (eV), closest contact
c1ccccc1 with C1CCCC1: 0.148, H···H 2.81 Å
C=O with CSSC: 0.168, O···H 2.45 Å
CCO with c1ccsc1: 0.179, H···C 2.42 Å
CC(=O)C1CC1 with c1cc[nH]c1: 0.308, O···H 1.97 Å